**Computed conformers (gas phase, atoms numbered as in the SMILES, hydrogens last, machine-learned potential, ±0.004 eV)**

C#C[C@H]1CC[C@H]([Si](C)(C)C)CC1:

| conformer | shape | relative energy (eV) |
| --- | --- | --- |
| 1 | C5-C6-Si7-C8 58°; C2 on C3 equatorial; Si7 on C6 equatorial | 0.000 |
| 2 | C5-C6-Si7-C8 177°; C2 on C3 axial; Si7 on C6 axial | 0.117 |
| 3 | C5-C6-Si7-C8 -175° | 0.263 |
| 4 | C5-C6-Si7-C8 -56° | 0.265 |

C#C[C@H]1CC[C@H](c2ccco2)CC1:

| conformer | shape | relative energy (eV) |
| --- | --- | --- |
| 1 | C5-C6-C7-C8 118°; C2 on C3 equatorial; C7 on C6 equatorial | 0.000 |
| 2 | C5-C6-C7-C8 -62°; C2 on C3 equatorial; C7 on C6 equatorial | 0.047 |
| 3 | C5-C6-C7-C8 115° | 0.264 |
| 4 | C5-C6-C7-C8 121° | 0.271 |